# Computed proton affinity by substituent (gas phase, 298.15 K, ±2 kJ/mol)

| substituent | molecule | product | proton affinity (kJ/mol) |
| --- | --- | --- | --- |
| fluoro | CN(C)CNC(=O)C(N)F | CN(C)CNC(=O)C([NH3+])F | 887 |
| carboxy | CN(C)CNC(=O)C(N)C(=O)O | CN(C)CNC(=O)C([NH3+])C(=O)O | 909 |
| acetoxy | CC(=O)OC(N)C(=O)NCN(C)C | CC(=O)OC([NH3+])C(=O)NCN(C)C | 914 |
| formyl | CN(C)CNC(=O)C(N)C=O | CN(C)CNC(=O)C([NH3+])C=O | 920 |
| mercapto | CN(C)CNC(=O)C(N)S | CN(C)CNC(=O)C([NH3+])S | 926 |
| acetyl | CC(=O)C(N)C(=O)NCN(C)C | CC(=O)C([NH3+])C(=O)NCN(C)C | 933 |
| H | CN(C)CNC(=O)CN | CN(C)CNC(=O)C[NH3+] | 934 |
| carbamoyl | CN(C)CNC(=O)C(N)C(N)=O | CN(C)CNC(=O)C([NH3+])C(N)=O | 938 |
| methoxycarbonyl | COC(=O)C(N)C(=O)NCN(C)C | COC(=O)C([NH3+])C(=O)NCN(C)C | 941 |
| vinyl | C=CC(N)C(=O)NCN(C)C | C=CC([NH3+])C(=O)NCN(C)C | 942 |
| dihydroxyboryl | CN(C)CNC(=O)C(N)B(O)O | CN(C)CNC(=O)C([NH3+])B(O)O | 943 |
| dimethylamino | CN(C)CNC(=O)C(N)N(C)C | CN(C)CNC(=O)C([NH3+])N(C)C | 944 |
| methylthio | CSC(N)C(=O)NCN(C)C | CSC([NH3+])C(=O)NCN(C)C | 944 |
| benzyl | CN(C)CNC(=O)C(N)Cc1ccccc1 | CN(C)CNC(=O)C([NH3+])Cc1ccccc1 | 950 |
| phenyl | CN(C)CNC(=O)C(N)c1ccccc1 | CN(C)CNC(=O)C([NH3+])c1ccccc1 | 952 |
| allyl | C=CCC(N)C(=O)NCN(C)C | C=CCC([NH3+])C(=O)NCN(C)C | 953 |
| hydroxymethyl | CN(C)CNC(=O)C(N)CO | CN(C)CNC(=O)C([NH3+])CO | 954 |
| ethyl | CCC(N)C(=O)NCN(C)C | CCC([NH3+])C(=O)NCN(C)C | 954 |
| acetamido | CC(=O)NC(N)C(=O)NCN(C)C | CC(=O)NC([NH3+])C(=O)NCN(C)C | 956 |
| 4-methoxyphenyl | COc1ccc(C(N)C(=O)NCN(C)C)cc1 | COc1ccc(C([NH3+])C(=O)NCN(C)C)cc1 | 965 |